## Geometry of COCC(C)(C)[C@@H]1CCC[C@@H]1OC(F)(F)F, C11H19F3O2 (calculated, isolated molecules, Å, at the energy minimum)

35
COCC(C)(C)[C@@H]1CCC[C@@H]1OC(F)(F)F
H -1.187 -0.147 -3.276
H -1.987 -1.878 -1.073
F -0.959 1.715 2.492
O 0.377 2.014 -1.208
F 0.256 0.511 3.780
C -0.850 1.348 -0.995
F -1.826 0.024 3.507
H 2.802 -0.435 1.269
H 1.420 -0.334 -0.840
H -0.481 3.834 -1.704
C 1.713 -2.309 0.996
H -0.180 -1.512 -2.795
H 0.535 0.099 -2.960
C 0.245 3.402 -1.008
C -2.003 -0.819 -0.820
C 0.512 -0.651 -0.316
H 2.650 -2.648 0.558
H -2.805 -0.358 -1.399
C 0.615 -2.162 -0.078
H -0.079 3.623 0.014
H 1.427 -3.041 1.748
H -1.224 1.570 0.012
C -0.738 0.449 2.884
H 1.218 3.853 -1.182
C 0.712 -0.086 1.086
H 1.910 -0.913 2.703
H 0.882 0.988 1.090
H -1.599 1.710 -1.712
C -0.671 -0.155 -1.172
O -0.488 -0.370 1.867
C -0.351 -0.446 -2.640
C 1.882 -0.904 1.618
H -2.242 -0.722 0.237
H 0.846 -2.712 -0.988
H -0.332 -2.538 0.307

Rotational constants (GHz): 0.626, 0.431, 0.345